## Geometry (computed, isolated molecules, Å, at the energy minimum)

15
C7H6ClN
H 0.49 2.87 -1.75
C -0.29 -1.60 0.98
Cl -2.41 0.61 1.38
H 1.44 -2.55 0.26
H 0.40 -3.53 1.45
C -0.11 -0.34 0.25
C 0.57 -2.62 0.89
H -1.16 -1.68 1.62
N 0.96 -0.23 -0.55
H 2.03 0.92 -1.86
C -1.02 0.72 0.36
H -1.53 2.70 -0.26
C 1.15 0.89 -1.23
C -0.82 1.89 -0.36
C 0.29 1.98 -1.17
SMILES: C=Cc1ncccc1Cl

19
C8H9NO
H 1.09 -2.68 1.26
O 1.39 -0.72 0.65
H 1.14 -1.47 2.57
C 0.12 -0.36 0.34
H 0.10 2.62 -2.47
C 1.56 -1.75 1.60
N -1.25 1.08 -0.99
C 1.06 2.25 -2.14
C -1.01 -0.94 0.92
C 1.14 1.28 -1.23
H -0.93 -1.72 1.66
C -2.26 -0.48 0.51
H -3.29 0.91 -0.77
H 2.63 -1.90 1.70
H 1.95 2.68 -2.57
C -0.04 0.66 -0.61
H 2.10 0.91 -0.91
C -2.33 0.53 -0.44
H -3.16 -0.90 0.93
SMILES: C=Cc1ncccc1OC

19
C8H9NS
H 1.68 0.78 -1.27
H 1.72 3.00 1.51
H 0.94 0.95 -3.58
H -2.48 -2.52 -0.47
H -0.06 -1.09 2.77
C -0.33 -1.13 1.72
C 0.03 -0.44 -0.56
H -1.94 -2.54 1.96
S 1.72 0.65 1.39
C -1.37 -1.93 1.28
H 0.73 2.47 0.14
C 0.36 0.40 -2.86
C -1.67 -1.92 -0.08
H 0.09 2.38 1.80
C 0.39 -0.37 0.80
C 0.98 2.28 1.18
H -0.56 -0.08 -3.18
N -0.99 -1.20 -0.97
C 0.76 0.31 -1.59
SMILES: C=Cc1ncccc1SC

21
C8H8N2O3
H 3.82 -1.51 1.37
C -2.85 1.08 0.26
N -2.34 0.66 -0.89
C -0.26 0.13 0.21
H 1.26 -0.66 -0.86
C 1.97 -0.52 1.07
C -1.09 0.20 -0.92
C -2.11 1.05 1.44
O -1.56 -0.08 -3.23
O 1.79 -0.23 2.23
H -0.21 0.53 2.32
H 3.88 -0.23 0.16
H -2.55 1.40 2.36
O 0.45 -0.70 -2.52
C -0.81 0.57 1.43
C -0.64 -0.24 -2.28
H -3.86 1.45 0.24
H -2.34 0.30 -2.77
C 3.28 -1.06 0.55
H 3.14 -1.78 -0.25
N 1.02 -0.38 0.08
SMILES: CC(=O)Nc1cccnc1C(=O)O